Geometry and vibrations, calculated (isolated molecules, Å, at the energy minimum)

c1n[nH]nc1NC[C@@H]1CCCCCCS1, C10H18N4S:

Harmonic vibrations (cm^-1): 26, 39, 51, 92, 112, 175, 199, 217, 240, 248, 278, 310, 329, 370, 388, 416, 421, 488, 502, 558, 616, 643, 685, 698, 728, 741, 759, 799, 825, 834, 874, 885, 942, 981, 984, 992, 1014, 1027, 1057, 1070, 1097, 1119, 1130, 1142, 1157, 1170, 1191, 1202, 1219, 1227, 1267, 1273, 1289, 1306, 1310, 1341, 1342, 1370, 1374, 1391, 1392, 1398, 1402, 1413, 1415, 1473, 1476, 1480, 1488, 1488, 1491, 1504, 1508, 1560, 1603, 3007, 3016, 3023, 3030, 3041, 3043, 3050, 3053, 3056, 3070, 3073, 3084, 3095, 3105, 3109, 3278, 3566, 3700
Zero-point energy: 753.8 kJ/mol
Entropy at 298.15 K (vibrations below 60 cm^-1 counted as 60): 500.7 J/(mol K)
Rotational constants (GHz): 0.944, 0.315, 0.302

33
c1n[nH]nc1NC[C@@H]1CCCCCCS1
H 1.78 -1.50 -0.62
H 1.52 1.57 2.31
H 2.55 -0.51 2.96
H -1.82 1.82 0.85
C -0.24 0.91 -0.23
H -1.85 1.63 -1.44
N -0.43 0.85 -2.73
H 0.18 -1.39 1.24
C -0.56 1.00 2.37
H 0.18 -1.47 -4.49
N -2.34 -1.99 -2.76
C -1.01 -0.40 -2.90
C -0.75 1.66 1.00
C 0.89 0.86 2.85
H 0.57 0.82 -2.88
H 1.58 -2.35 1.60
H 3.05 -0.80 0.38
H -0.59 -0.12 -0.21
C 1.25 -1.32 1.45
C 1.97 -0.82 0.21
H -0.37 2.57 -1.60
C -0.77 1.56 -1.51
H 0.94 1.15 3.90
H -1.06 0.03 2.37
C 1.48 -0.55 2.75
H -3.13 -2.54 -2.47
N -1.51 -2.42 -3.68
H -1.11 1.61 3.08
N -2.10 -0.79 -2.25
H 1.04 -1.16 3.55
S 1.58 0.87 -0.33
C -0.64 -1.42 -3.80
H -0.29 2.65 1.02

CC(C)c1nccc(N[C@@H]2CN[C@@H]3OCC[C@H]32)n1, C13H20N4O:

Harmonic vibrations (cm^-1): 10, 28, 39, 56, 98, 118, 125, 156, 170, 219, 228, 246, 269, 292, 302, 310, 335, 404, 446, 463, 486, 523, 548, 597, 611, 617, 665, 683, 717, 763, 811, 824, 833, 836, 897, 902, 935, 936, 963, 979, 982, 992, 999, 1001, 1023, 1040, 1076, 1083, 1114, 1132, 1138, 1140, 1150, 1191, 1193, 1203, 1205, 1223, 1228, 1248, 1258, 1282, 1289, 1306, 1331, 1341, 1356, 1357, 1368, 1382, 1396, 1406, 1414, 1420, 1447, 1451, 1459, 1492, 1495, 1498, 1504, 1507, 1520, 1523, 1525, 1530, 1624, 1637, 2893, 3014, 3020, 3032, 3038, 3048, 3068, 3074, 3077, 3093, 3105, 3109, 3112, 3119, 3131, 3132, 3173, 3202, 3567, 3622
Zero-point energy: 864.6 kJ/mol
Entropy at 298.15 K (vibrations below 60 cm^-1 counted as 60): 548.7 J/(mol K)
Rotational constants (GHz): 0.714, 0.252, 0.208

38
CC(C)c1nccc(N[C@@H]2CN[C@@H]3OCC[C@H]32)n1
N -2.82 -1.88 0.08
H 2.70 0.12 3.12
C -2.73 -1.96 1.41
C 1.69 -0.07 1.20
H -2.76 0.02 -3.49
C 0.69 2.02 -0.29
H -3.35 -2.79 -2.34
N 3.61 1.36 1.66
H -0.81 -1.10 -2.40
C 1.44 1.38 0.86
H 1.18 1.90 1.79
H -2.38 -2.46 -3.78
C -1.82 -1.30 -2.05
H -1.71 -3.43 -2.46
H 3.64 -0.77 1.93
N -0.59 -1.06 0.02
H -3.60 -2.31 1.94
N 0.67 -0.78 1.93
H -0.36 2.21 -0.08
H -1.54 -1.69 3.19
C -2.71 -0.11 -2.40
O 2.72 3.21 0.32
C 2.84 1.82 0.53
H 1.90 -0.64 0.29
H 4.58 1.23 1.43
C -2.35 -2.58 -2.70
C -1.74 -1.44 -0.55
H 3.17 1.36 -0.41
C -1.59 -1.61 2.11
H 0.64 -0.63 2.93
C 2.97 0.08 2.06
H -3.72 -0.27 -2.03
H 1.75 3.53 -1.49
H -2.32 0.81 -1.97
H 0.75 1.41 -1.19
C 1.50 3.34 -0.44
C -0.51 -1.14 1.35
H 0.97 4.21 -0.05

CC(C)c1nccc(N[C@@H]2CN[C@H]3OCC[C@@H]23)n1, C13H20N4O:

Harmonic vibrations (cm^-1): 19, 35, 49, 57, 104, 121, 141, 171, 202, 226, 233, 264, 303, 308, 310, 335, 363, 445, 471, 481, 504, 539, 602, 610, 617, 644, 686, 717, 754, 789, 813, 834, 839, 866, 903, 909, 936, 940, 944, 966, 978, 984, 996, 1001, 1004, 1027, 1042, 1069, 1099, 1106, 1127, 1137, 1140, 1155, 1170, 1196, 1214, 1222, 1227, 1252, 1257, 1261, 1286, 1302, 1317, 1328, 1343, 1356, 1359, 1373, 1390, 1394, 1397, 1405, 1408, 1442, 1448, 1490, 1493, 1495, 1498, 1506, 1520, 1521, 1527, 1529, 1620, 1639, 3001, 3019, 3032, 3035, 3053, 3054, 3078, 3106, 3111, 3111, 3113, 3114, 3118, 3121, 3122, 3124, 3173, 3203, 3555, 3603
Zero-point energy: 867.0 kJ/mol
Entropy at 298.15 K (vibrations below 60 cm^-1 counted as 60): 538.6 J/(mol K)
Rotational constants (GHz): 0.722, 0.265, 0.218

38
CC(C)c1nccc(N[C@@H]2CN[C@H]3OCC[C@@H]23)n1
H -1.47 2.37 2.47
H -1.70 -3.46 -1.94
C -2.93 2.55 0.07
C -0.89 1.39 0.54
N 1.76 -3.24 0.72
C 0.56 1.56 0.04
H 0.73 -1.69 -2.75
H -3.64 2.04 0.73
C 0.78 3.06 0.22
H 2.87 -0.68 2.62
H 1.94 -2.97 -2.69
C 0.88 -2.76 -2.61
C 1.59 -0.50 0.86
N 0.16 3.28 1.53
C 2.39 -2.56 1.70
N 0.95 -1.15 -0.11
H -1.01 0.45 1.07
H 0.29 3.61 -0.59
H -1.57 -3.23 -0.19
C 1.07 -2.49 -0.14
H 0.52 -4.26 -1.10
H 0.36 -3.30 -3.41
H -3.48 3.15 -0.65
C -1.95 1.56 -0.55
C 0.33 -3.19 -1.25
C 2.35 -1.20 1.82
H -1.36 -1.86 -1.28
H -1.51 1.99 -1.45
H 1.84 3.32 0.23
H 1.74 1.32 1.74
H 0.67 1.22 -0.98
H 0.07 4.25 1.78
N 1.51 0.86 0.87
O -2.10 3.43 0.82
C -1.11 2.62 1.47
H 2.95 -3.16 2.40
H -2.42 0.61 -0.83
C -1.17 -2.92 -1.15

CC(C)c1nccc(N[C@@H]2CN[C@H]3OCC[C@H]23)n1, C13H20N4O:

Harmonic vibrations (cm^-1): 20, 35, 51, 58, 95, 111, 121, 138, 183, 208, 222, 227, 262, 305, 310, 330, 373, 379, 432, 471, 481, 504, 557, 598, 608, 658, 683, 711, 727, 786, 811, 822, 833, 857, 877, 902, 909, 930, 936, 964, 978, 991, 1001, 1001, 1008, 1043, 1046, 1069, 1106, 1130, 1137, 1138, 1150, 1174, 1193, 1196, 1206, 1227, 1240, 1251, 1261, 1267, 1285, 1296, 1328, 1343, 1358, 1370, 1383, 1395, 1395, 1402, 1408, 1414, 1433, 1444, 1460, 1487, 1493, 1497, 1506, 1507, 1516, 1520, 1526, 1530, 1624, 1638, 2908, 3034, 3035, 3038, 3047, 3048, 3058, 3077, 3078, 3109, 3112, 3114, 3115, 3119, 3122, 3128, 3175, 3200, 3579, 3636
Zero-point energy: 864.8 kJ/mol
Entropy at 298.15 K (vibrations below 60 cm^-1 counted as 60): 550.1 J/(mol K)
Rotational constants (GHz): 0.879, 0.218, 0.195

38
CC(C)c1nccc(N[C@@H]2CN[C@H]3OCC[C@H]23)n1
H 3.28 1.91 0.54
C -1.39 -1.40 -2.14
H 3.78 2.61 3.41
H -2.25 -4.48 -0.87
H 0.96 1.39 -3.05
N -0.71 -0.82 -1.13
C 0.12 0.17 -1.45
H -0.80 -4.06 -1.79
C 3.14 1.55 1.56
H -1.36 0.60 1.00
C 0.28 0.59 -2.78
C -1.56 -3.67 -1.11
H -4.11 -2.78 -0.55
O 1.78 2.90 3.07
H -1.07 -3.34 -0.20
C -0.52 0.52 1.69
C 0.99 2.26 2.09
H -0.72 -0.30 2.38
C -2.33 -2.51 -1.75
H 0.96 2.92 1.21
H 0.98 -0.84 0.87
N -0.31 1.79 2.46
H 1.76 0.47 2.76
H -0.38 0.18 -4.77
N 0.78 0.79 -0.43
H -1.03 2.46 2.26
H -2.95 -1.63 0.12
N -1.31 -1.08 -3.42
H 1.55 1.37 -0.69
C -0.45 -0.08 -3.72
C -3.40 -1.99 -0.80
H 3.95 0.86 1.79
H -2.79 -2.85 -2.67
H 3.42 3.68 2.06
H -3.96 -1.16 -1.25
C 0.80 0.23 0.91
C 1.76 0.99 1.81
C 3.12 2.76 2.56

CNc1ccc([C@@](N)(Cl)CCO)c(/N=C/[C@@H]2C[C@H]3CCN[C@H]32)c1, C17H25ClN4O:

Harmonic vibrations (cm^-1): 19, 28, 43, 49, 60, 64, 83, 101, 109, 122, 147, 150, 172, 201, 222, 237, 254, 269, 276, 285, 293, 327, 333, 345, 374, 385, 395, 404, 442, 477, 486, 506, 526, 551, 587, 599, 621, 637, 649, 673, 749, 763, 775, 791, 798, 809, 824, 833, 854, 857, 866, 880, 908, 930, 951, 958, 964, 974, 980, 989, 1012, 1048, 1054, 1077, 1084, 1087, 1093, 1116, 1127, 1141, 1148, 1154, 1174, 1178, 1182, 1194, 1196, 1213, 1224, 1239, 1260, 1262, 1269, 1287, 1307, 1314, 1320, 1330, 1339, 1349, 1349, 1369, 1385, 1389, 1392, 1408, 1436, 1441, 1457, 1473, 1483, 1483, 1490, 1498, 1513, 1513, 1528, 1534, 1554, 1625, 1659, 1678, 1706, 3002, 3026, 3029, 3031, 3039, 3043, 3063, 3072, 3082, 3097, 3103, 3110, 3116, 3118, 3132, 3136, 3139, 3175, 3202, 3217, 3483, 3519, 3605, 3628, 3843
Zero-point energy: 1077.3 kJ/mol
Entropy at 298.15 K (vibrations below 60 cm^-1 counted as 60): 668.0 J/(mol K)
Rotational constants (GHz): 0.254, 0.170, 0.111

48
CNc1ccc([C@@](N)(Cl)CCO)c(/N=C/[C@@H]2C[C@H]3CCN[C@H]32)c1
C -0.23 0.64 2.72
N -3.74 -0.82 -2.53
C 0.32 0.37 1.47
H -0.38 -2.59 -0.85
C -2.39 -0.70 -1.99
H 3.35 1.48 -2.75
H -1.10 0.07 3.02
H 2.57 -0.88 -1.45
C 1.48 2.27 3.12
H 0.42 2.33 5.43
H -2.25 -3.59 -3.70
C 4.03 1.21 -1.94
H -4.08 -2.87 -2.26
H 1.46 -1.17 -0.26
C 0.33 1.59 3.56
C 3.38 1.50 -0.60
C -2.21 -1.38 -0.60
N 2.29 -0.65 -0.50
H 4.28 0.15 -2.04
C -1.50 -1.83 -2.62
H -2.31 -2.07 -4.61
C -2.43 -2.51 -3.62
C -1.39 -2.51 -1.24
C -3.83 -2.18 -3.08
H -0.56 -1.50 -3.05
H -2.03 0.32 -2.05
H 4.09 1.23 0.19
H -1.86 -3.49 -1.19
N -0.23 1.91 4.79
C 1.48 1.03 1.03
O 5.19 2.01 -2.13
N -0.27 -0.62 0.64
Cl 0.85 1.43 -1.61
H -2.12 1.02 4.82
H 1.93 3.02 3.75
H -1.43 1.39 6.39
H -3.84 -0.16 -3.29
H -4.62 -2.25 -3.82
C -1.50 -0.47 0.34
H -0.84 -0.01 5.48
H 2.90 2.54 1.58
C -1.19 1.02 5.40
H 5.85 1.73 -1.50
H -3.17 -1.67 -0.17
C 2.10 0.73 -0.32
H 3.19 2.57 -0.54
C 2.03 1.99 1.88
H -2.07 0.39 0.69